Isomers, computed (isolated molecules, 298.15 K)

**C8H7N3S2 (±0.02 eV)**

isomer,ΔH relative to the lowest isomer listed (eV)
c1ccc(SCc2nnns2)cc1,1.208
N#Cc1ccc(NC(=S)NS)cc1,0.171
c1ccc(SCc2ncsn2)nc1,0.000

**C7H10O (±0.008 eV)**

isomer,ΔH relative to the lowest isomer listed (eV)
C=C/C=C\C(=C)CO,0.165
C=C/C=C/C(=C)CO,0.000

**C10H12BrNO (±0.02 eV)**

isomer,ΔH relative to the lowest isomer listed (eV)
Nc1ccc(C[C@H](Br)[C@H]2CO2)cc1,1.814
CC(=O)CC[C@H](Br)c1ccncc1,0.827
O=CN(CBr)CCc1ccccc1,0.629
CC(=O)[C@H](Br)Cc1ccc(N)cc1,0.596
Cc1ccc(CN(C=O)CBr)cc1,0.581
CCCNC(=O)c1cccc(Br)c1,0.353
CCc1cccc(C(=O)NCBr)c1,0.260
Cc1ccc([C@H](Br)CC(N)=O)cc1,0.000

**C8H13NO3 (±0.01 eV)**

isomer,ΔH relative to the lowest isomer listed (eV)
C=CO[C@H](/C=C/NC(C)=O)CO,0.131
C=CO[C@H](/C=C\NC(C)=O)CO,0.000

**C5H9NO (±0.014 eV)**

isomer,ΔH relative to the lowest isomer listed (eV)
C=C/C(CO)=N\C,1.037
NCC(=O)C1CC1,0.690
CC/C=N/C(C)=O,0.000

**C3H5Cl2NO (±0.007 eV)**

isomer,ΔH relative to the lowest isomer listed (eV)
O/N=C(/Cl)CCCl,0.110
O/N=C(\Cl)CCCl,0.000

**C16H24N2O3 (±0.04 eV)**

isomer,ΔH relative to the lowest isomer listed (eV)
CN(C)[C@H]1O[C@H]([C@@](C)(/C=N/O)c2ccccc2)CC[C@@H]1O,2.457
CC(C)(C)c1ccoc1NC(=O)[C@H]1CCC[C@@H](/C=N/O)C1,1.609
CC(=O)N[C@H]1CC[C@H](Cc2ccccc2)O[C@H]1OCCN,0.000

**C9H18S (±0.009 eV)**

isomer,ΔH relative to the lowest isomer listed (eV)
CS[C@H]1CCC[C@H](C)CC1,0.029
CS[C@H]1CCC[C@@H](C)CC1,0.000